**Conformers, computed (isolated molecules, atoms numbered as in the SMILES, hydrogens last, ±0.004 eV)**

**C=C(/C=C/[N+](=O)[O-])C(C)(C)C**

conformer,shape,energy above the lowest (eV)
1,C1-C2-C3-C4 39°; C3-C4-N5-O6 179°; C1-C2-C8-C9 -126°,0.000
2,C1-C2-C3-C4 -180°; C3-C4-N5-O6 0°; C1-C2-C8-C9 0°,0.020

**C=C(/C=C/[N+](=O)[O-])C1CCC1**

conformer,shape,energy above the lowest (eV)
1,C1-C2-C3-C4 177°; C3-C4-N5-O6 0°; C1-C2-C8-C9 113°,0.000
2,C1-C2-C3-C4 -178°; C3-C4-N5-O6 -180°; C1-C2-C8-C9 2°,0.050
3,C1-C2-C3-C4 -180°; C3-C4-N5-O6 180°; C1-C2-C8-C9 125°,0.111
4,C1-C2-C3-C4 36°; C3-C4-N5-O6 -2°; C1-C2-C8-C9 120°,0.133

**C=C(/C=C/[N+](=O)[O-])Cc1ccccc1**

conformer,shape,energy above the lowest (eV)
1,C1-C2-C3-C4 179°; C3-C4-N5-O6 2°; C1-C2-C8-C9 -113°; C2-C8-C9-C10 45°,0.000
2,C1-C2-C3-C4 -180°; C3-C4-N5-O6 0°; C1-C2-C8-C9 0°; C2-C8-C9-C10 -89°,0.000
3,C1-C2-C3-C4 38°; C3-C4-N5-O6 179°; C1-C2-C8-C9 116°; C2-C8-C9-C10 108°,0.119
4,C1-C2-C3-C4 -36°; C3-C4-N5-O6 0°; C1-C2-C8-C9 122°; C2-C8-C9-C10 -57°,0.124
5,C1-C2-C3-C4 39°; C3-C4-N5-O6 1°; C1-C2-C8-C9 -2°; C2-C8-C9-C10 92°,0.128

**C=C(/C=C\[N+](=O)[O-])c1ccc(C(F)(F)F)cc1**

conformer,shape,energy above the lowest (eV)
1,C1-C2-C3-C4 153°; C3-C4-N5-O6 141°; C1-C2-C8-C9 -43°; C10-C11-C12-F13 -161°,0.000
2,C1-C2-C3-C4 65°; C3-C4-N5-O6 -139°; C1-C2-C8-C9 35°; C10-C11-C12-F13 -128°,0.038
3,C1-C2-C3-C4 -75°; C3-C4-N5-O6 -32°; C1-C2-C8-C9 32°; C10-C11-C12-F13 -43°,0.089

**C=C(/C=C/[N+](=O)[O-])c1ccco1**

conformer,shape,energy above the lowest (eV)
1,C1-C2-C3-C4 175°; C3-C4-N5-O6 180°; C1-C2-C8-C9 -33°,0.000
2,C1-C2-C3-C4 -38°; C3-C4-N5-O6 1°; C1-C2-C8-C9 175°,0.005
3,C1-C2-C3-C4 35°; C3-C4-N5-O6 -1°; C1-C2-C8-C9 12°,0.072

**C=C(/C=C\[N+](=O)[O-])c1ccco1**

conformer,shape,energy above the lowest (eV)
1,C1-C2-C3-C4 -55°; C3-C4-N5-O6 -45°; C1-C2-C8-C9 174°,0.000
2,C1-C2-C3-C4 -152°; C3-C4-N5-O6 36°; C1-C2-C8-C9 29°,0.001
3,C1-C2-C3-C4 61°; C3-C4-N5-O6 39°; C1-C2-C8-C9 -175°,0.001
4,C1-C2-C3-C4 53°; C3-C4-N5-O6 -135°; C1-C2-C8-C9 -11°,0.061